## Calculated reaction enthalpies from bond strengths (gas phase, 298.15 K, bond dissociation enthalpies in kJ/mol, machine-learned potential, ±1.7 kJ/mol)

NC=CN + F -> NC=CF + N: ΔH 25.7 kJ/mol
  broken: C-N in NC=CN 423.6, F-H in F 570.3
  formed: C-F in NC=CF 519.6, N-H in N 448.6

NC=CO + Cl -> NC=CCl + O: ΔH -19.0 kJ/mol
  broken: C-O in NC=CO 457.5, Cl-H in Cl 431.1
  formed: C-Cl in NC=CCl 411.2, O-H in O 496.4